Bond dissociation enthalpy by substituent, calculated (gas phase, 298.15 K, from a machine-learned potential, ±0.5 kcal/mol):

substituent	molecule	product	bond dissociation enthalpy (kcal/mol)
H	CSC(=O)CCC=O	[CH2]C(=O)SC + [CH2]C=O	78.8
nitro	CSC(=O)CCC(=O)[N+](=O)[O-]	[CH2]C(=O)SC + [CH2]C(=O)[N+](=O)[O-]	79.8
methylsulfonyl	CSC(=O)CCC(=O)S(C)(=O)=O	[CH2]C(=O)SC + [CH2]C(=O)S(C)(=O)=O	79.9
ethyl	CCC(=O)CCC(=O)SC	[CH2]C(=O)CC + [CH2]C(=O)SC	80.7
trifluoromethoxy	CSC(=O)CCC(=O)OC(F)(F)F	[CH2]C(=O)SC + [CH2]C(=O)OC(F)(F)F	81.8
hydroxy	CSC(=O)CCC(=O)O	[CH2]C(=O)SC + [CH2]C(=O)O	81.9

substituent	molecule	product	bond dissociation enthalpy (kcal/mol)
dimethylamino	CC(C=O)CN(C)C	[CH2]C(C=O)CN(C)C + [H]	101.3
aminomethyl	CC(C=O)CCN	[CH2]C(C=O)CCN + [H]	101.4
formyl	CC(C=O)CC=O	[CH2]C(C=O)CC=O + [H]	101.5
hydroxymethyl	CC(C=O)CCO	[CH2]C(C=O)CCO + [H]	101.6
acetyl	CC(=O)CC(C)C=O	[CH2]C(C=O)CC(C)=O + [H]	101.6
cyclopropyl	CC(C=O)CC1CC1	[CH2]C(C=O)CC1CC1 + [H]	101.7
phenyl	CC(C=O)Cc1ccccc1	[CH2]C(C=O)Cc1ccccc1 + [H]	102.1
fluoro	CC(C=O)CF	[CH2]C(C=O)CF + [H]	102.3

substituent	molecule	product	bond dissociation enthalpy (kcal/mol)
aminomethyl	COC(=O)c1ccc(CN)s1	COC(=O)c1[c]cc(CN)s1 + [H]	116.5
fluoro	COC(=O)c1ccc(F)s1	COC(=O)c1[c]cc(F)s1 + [H]	116.8
vinyl	C=Cc1ccc(C(=O)OC)s1	C=Cc1c[c]c(C(=O)OC)s1 + [H]	116.8
hydroxymethyl	COC(=O)c1ccc(CO)s1	COC(=O)c1[c]cc(CO)s1 + [H]	116.8
acetyl	COC(=O)c1ccc(C(C)=O)s1	COC(=O)c1[c]cc(C(C)=O)s1 + [H]	117.0
ethynyl	C#Cc1ccc(C(=O)OC)s1	C#Cc1c[c]c(C(=O)OC)s1 + [H]	117.1
methylsulfonyl	COC(=O)c1ccc(S(C)(=O)=O)s1	COC(=O)c1[c]cc(S(C)(=O)=O)s1 + [H]	117.3
carboxy	COC(=O)c1ccc(C(=O)O)s1	COC(=O)c1[c]cc(C(=O)O)s1 + [H]	117.3